# Conformers, calculated (isolated molecules, atoms numbered as in the SMILES, hydrogens last, ±0.4 kJ/mol)

## CC(=O)C[C@@H]1C[C@H]1Cc1cnccc1C(=O)O

| conformer | shape | ΔE (kJ/mol) |
| --- | --- | --- |
| 1 | C1-C2-C4-C5 -165°; C2-C4-C5-C6 -173°; C6-C7-C8-C9 -173°; C7-C8-C9-C10 124°; C13-C14-C15-O16 -58°; hydrogen bond O17-H···O3 1.82 Å | 0.00 |
| 2 | C1-C2-C4-C5 175°; C2-C4-C5-C6 151°; C6-C7-C8-C9 142°; C7-C8-C9-C10 -101°; C13-C14-C15-O16 175° | 9.89 |
| 3 | C1-C2-C4-C5 20°; C2-C4-C5-C6 139°; C6-C7-C8-C9 -90°; C7-C8-C9-C10 98°; C13-C14-C15-O16 -173° | 13.65 |
| 4 | C1-C2-C4-C5 -179°; C2-C4-C5-C6 154°; C6-C7-C8-C9 34°; C7-C8-C9-C10 90°; C13-C14-C15-O16 -175° | 13.93 |
| 5 | C1-C2-C4-C5 56°; C2-C4-C5-C6 -89°; C6-C7-C8-C9 -80°; C7-C8-C9-C10 97°; C13-C14-C15-O16 -168° | 14.68 |

## CC(=O)C[C@@H]1CC[C@@H]1C(C)=O

| conformer | shape | ΔE (kJ/mol) |
| --- | --- | --- |
| 1 | C1-C2-C4-C5 -166°; C2-C4-C5-C6 172°; C7-C8-C9-C10 149° | 0.00 |
| 2 | C1-C2-C4-C5 175°; C2-C4-C5-C6 165°; C7-C8-C9-C10 125° | 5.25 |
| 3 | C1-C2-C4-C5 169°; C2-C4-C5-C6 165°; C7-C8-C9-C10 124° | 5.28 |
| 4 | C1-C2-C4-C5 169°; C2-C4-C5-C6 57°; C7-C8-C9-C10 30° | 10.20 |

## CC(=O)C[C@@H]1CC[C@H]1C(C)=O

| conformer | shape | ΔE (kJ/mol) |
| --- | --- | --- |
| 1 | C1-C2-C4-C5 89°; C2-C4-C5-C6 166°; C7-C8-C9-C10 -115° | 0.00 |
| 2 | C1-C2-C4-C5 164°; C2-C4-C5-C6 167°; C7-C8-C9-C10 -124° | 1.42 |
| 3 | C1-C2-C4-C5 -178°; C2-C4-C5-C6 -71°; C7-C8-C9-C10 -66° | 4.65 |
| 4 | C1-C2-C4-C5 -168°; C2-C4-C5-C6 175°; C7-C8-C9-C10 68° | 4.83 |
| 5 | C1-C2-C4-C5 -178°; C2-C4-C5-C6 55°; C7-C8-C9-C10 -66° | 5.08 |

## CC(=O)C[C@@H]1CC[C@@H]1NN

| conformer | shape | ΔE (kJ/mol) |
| --- | --- | --- |
| 1 | C1-C2-C4-C5 -153°; C2-C4-C5-C6 167°; C7-C8-N9-N10 160°; C8-N9-N10-H23 -35°; hydrogen bond N10-H···O3 2.15 Å | 0.00 |
| 2 | C1-C2-C4-C5 -165°; C2-C4-C5-C6 171°; C7-C8-N9-N10 70°; C8-N9-N10-H23 -82° | 6.28 |
| 3 | C1-C2-C4-C5 -165°; C2-C4-C5-C6 179°; C7-C8-N9-N10 179°; C8-N9-N10-H23 -85°; hydrogen bond N10-H···O3 2.18 Å | 8.21 |
| 4 | C1-C2-C4-C5 167°; C2-C4-C5-C6 172°; C7-C8-N9-N10 76°; C8-N9-N10-H23 31° | 10.00 |
| 5 | C1-C2-C4-C5 -155°; C2-C4-C5-C6 168°; C7-C8-N9-N10 158°; C8-N9-N10-H23 68°; hydrogen bond N10-H···O3 2.14 Å | 11.49 |

## CC(=O)C[C@@H]1CC[C@H]1NN

| conformer | shape | ΔE (kJ/mol) |
| --- | --- | --- |
| 1 | C1-C2-C4-C5 -162°; C2-C4-C5-C6 -174°; C7-C8-N9-N10 180°; C8-N9-N10-H23 155°; hydrogen bond N10-H···O3 2.21 Å | 0.00 |
| 2 | C1-C2-C4-C5 179°; C2-C4-C5-C6 -172°; C7-C8-N9-N10 -172°; C8-N9-N10-H23 -79°; hydrogen bond N10-H···O3 2.18 Å | 7.78 |
| 3 | C1-C2-C4-C5 -178°; C2-C4-C5-C6 171°; C7-C8-N9-N10 -78°; C8-N9-N10-H23 158° | 10.93 |
| 4 | C1-C2-C4-C5 -178°; C2-C4-C5-C6 -70°; C7-C8-N9-N10 179°; C8-N9-N10-H23 86° | 10.94 |

## CC(=O)C[C@@H]1CC[C@@H]2SS[C@@H](N(C)C)[C@@]2(S(N)(=O)=O)C1

| conformer | shape | ΔE (kJ/mol) |
| --- | --- | --- |
| 1 | C1-C2-C4-C5 166°; C2-C4-C5-C6 -72°; S10-C11-N12-C13 -68°; C11-C15-S16-N17 -52°; C15-S16-N17-H39 -57° | 0.00 |
| 2 | C1-C2-C4-C5 -171°; C2-C4-C5-C6 -172°; S10-C11-N12-C13 -143°; C11-C15-S16-N17 -50°; C15-S16-N17-H39 71° | 8.27 |
| 3 | C1-C2-C4-C5 -57°; C2-C4-C5-C6 -62°; S10-C11-N12-C13 61°; C11-C15-S16-N17 -51°; C15-S16-N17-H39 71° | 8.62 |
| 4 | C1-C2-C4-C5 -167°; C2-C4-C5-C6 -169°; S10-C11-N12-C13 60°; C11-C15-S16-N17 70°; C15-S16-N17-H39 -125° | 17.53 |
| 5 | C1-C2-C4-C5 162°; C2-C4-C5-C6 -72°; S10-C11-N12-C13 59°; C11-C15-S16-N17 70°; C15-S16-N17-H39 110° | 20.80 |